A relaxed molecule, computed positions (Å). Atoms in the order of the SMILES, hydrogens last

33
C14H17NO
C -4.533 0.808 -0.601
C -3.494 0.105 -0.162
O -2.465 0.684 0.511
C -1.378 -0.202 0.815
C -0.514 0.544 1.789
C 0.808 0.686 1.685
C 1.643 1.409 2.655
C 2.842 2.172 2.144
C 3.042 0.908 2.924
C -0.660 -0.651 -0.429
C -0.181 -1.952 -0.544
C 0.531 -2.359 -1.666
C 0.769 -1.464 -2.710
N 1.532 -1.846 -3.815
C 0.281 -0.160 -2.602
C -0.423 0.239 -1.475
H -4.590 1.876 -0.451
H -5.336 0.304 -1.113
H -3.413 -0.967 -0.313
H -1.795 -1.085 1.316
H -1.046 0.978 2.629
H 1.326 0.250 0.836
H 1.118 1.843 3.496
H 3.020 2.142 1.079
H 3.078 3.108 2.623
H 3.416 0.987 3.932
H 3.360 0.027 2.385
H -0.362 -2.659 0.256
H 0.901 -3.374 -1.735
H 1.345 -1.315 -4.649
H 1.519 -2.835 -4.004
H 0.456 0.543 -3.407
H -0.800 1.249 -1.404

Bonds of each atom but hydrogen, with their lengths:
C1: C2 1.329, H17 1.080, H18 1.077
C2: C1 1.329, O3 1.359, H19 1.086
O3: C2 1.359, C4 1.435
C4: O3 1.435, C5 1.501, C10 1.505, H20 1.098
C5: C4 1.501, C6 1.334, H21 1.085
C6: C5 1.334, C7 1.470, H22 1.086
C7: C6 1.470, C8 1.510, C9 1.510, H23 1.082
C8: C7 1.510, C9 1.499, H24 1.080, H25 1.078
C9: C7 1.510, C8 1.499, H26 1.078, H27 1.081
C10: C4 1.505, C11 1.391, C16 1.394
C11: C10 1.391, C12 1.390, H28 1.083
C12: C11 1.390, C13 1.396, H29 1.083
C13: C12 1.396, N14 1.396, C15 1.397
N14: C13 1.396, H30 1.006, H31 1.007
C15: C13 1.397, C16 1.387, H32 1.083
C16: C10 1.394, C15 1.387, H33 1.080

Double bonds: C1=C2, C5=C6
Aromatic bonds: C10:C11, C10:C16, C11:C12, C12:C13, C13:C15, C15:C16

C4 [C@H]: H20, C5, C10 anticlockwise seen from O3
C5=C6 E: C4 and C7 on opposite sides

SMILES: C=CO[C@H](/C=C/C1CC1)c1ccc(N)cc1